**Electron affinities of radicals (calculated, gas phase, 298.15 K, from a machine-learned potential, ±2 kJ/mol)**

radical: anion, electron affinity (kJ/mol)
C1CC2SCNCC2[N]1: C1CC2SCNCC2[N-]1, 101.0